## Enthalpies of homolysis, calculated (isolated molecules, 298.15 K, machine-learned potential, ±2 kJ/mol)

### CC(C)(C)c1cc(C(F)(F)F)[nH]n1

bond: radicals formed; enthalpy of homolysis (kJ/mol)
- C-H: CC(C)(C)c1[c]c(C(F)(F)F)[nH]n1 + [H]; 506
- C-F: CC(C)(C)c1cc([C](F)F)[nH]n1 + [F]; 500
- C-C: CC(C)(C)c1c[c][nH]n1 + F[C](F)F; 480
- C-C: C[C](C)C + FC(F)(F)c1c[c]n[nH]1; 447
- N-H: CC(C)(C)C1=N[N]C(C(F)(F)F)=C1 + [H]; 443
- C-H: [CH2]C(C)(C)c1cc(C(F)(F)F)[nH]n1 + [H]; 431
- C-C: [CH3] + C[C](C)c1cc(C(F)(F)F)[nH]n1; 325

### SCC=Cc1cccc(C2CC2)c1

- C-C: [CH]=CCS + [c]1cccc(C2CC2)c1; 490
- C-H: SCC=Cc1[c]ccc(C2CC2)c1 + [H]; 474
- C-C: SCC=Cc1c[c]ccc1 + [CH]1CC1; 471
- C-H: SCC=Cc1c[c]cc(C2CC2)c1 + [H]; 471
- C-H: SCC=Cc1cc[c]c(C2CC2)c1 + [H]; 470
- C-H: SCC=Cc1[c]c(C2CC2)ccc1 + [H]; 467
- C-H: SC[C]=Cc1cccc(C2CC2)c1 + [H]; 459
- C-H: SCC=Cc1cccc(C2[CH]C2)c1 + [H]; 453
- C-H: SCC=[C]c1cccc(C2CC2)c1 + [H]; 441
- C-H: SCC=Cc1cccc([C]2CC2)c1 + [H]; 408
- C-C: [CH2]S + [CH]=Cc1cccc(C2CC2)c1; 399
- S-H: [S]CC=Cc1cccc(C2CC2)c1 + [H]; 367
- C-H: S[CH]C=Cc1cccc(C2CC2)c1 + [H]; 330
- C-S: [SH] + [CH2]C=Cc1cccc(C2CC2)c1; 239

### CC(=O)Oc1ccc2ccc(C#N)nc2c1

- C-C: CC(=O)Oc1ccc2cc[c]nc2c1 + [C]#N; 523
- C-H: CC(=O)Oc1[c]c2nc(C#N)ccc2cc1 + [H]; 487
- C-H: CC(=O)Oc1ccc2c[c]c(C#N)nc2c1 + [H]; 481
- C-H: CC(=O)Oc1[c]cc2ccc(C#N)nc2c1 + [H]; 478
- C-H: CC(=O)Oc1c[c]c2ccc(C#N)nc2c1 + [H]; 475
- C-H: CC(=O)Oc1ccc2[c]cc(C#N)nc2c1 + [H]; 474
- C-O: CC([O])=O + N#Cc1ccc2cc[c]cc2n1; 420
- C-H: [CH2]C(=O)Oc1ccc2ccc(C#N)nc2c1 + [H]; 412
- C-C: [CH3] + N#Cc1ccc2ccc(O[C]=O)cc2n1; 393
- C-O: C[C]=O + N#Cc1ccc2ccc([O])cc2n1; 322

### CC(C)(Cl)CC(N)=O

- N-H: CC(C)(Cl)CC([NH])=O + [H]; 474
- C-H: [CH2]C(C)(Cl)CC(N)=O + [H]; 430
- C-N: CC(C)(Cl)C[C]=O + [NH2]; 415
- C-H: CC(C)(Cl)[CH]C(N)=O + [H]; 405
- C-C: [CH3] + C[C](Cl)CC(N)=O; 365
- C-C: [CH2]C(C)(C)Cl + N[C]=O; 363
- C-Cl: C[C](C)CC(N)=O + [Cl]; 355
- C-C: C[C](C)Cl + [CH2]C(N)=O; 350